Computed isomers of C20H22 (gas phase, 298.15 K, from a machine-learned potential, ±0.013 eV):

isomer	relative enthalpy (eV)
CC(C)c1cc(/C=C/c2ccccc2)c2c(c1)CCC2	0.000
CC(C)c1cc(/C=C\c2ccccc2)c2c(c1)CCC2	0.074